Isomers (computed, isolated molecules, 298.15 K, ±0.3 kcal/mol)

C12H18N2O2S:

isomer                                                         enthalpy above the lowest of these (kcal/mol)
CS[C@@H]1C[C@@H]2[C@@H](C[C@@H](O)C(N)=O)[C@@H](C#N)C[C@@H]21  0.0
CS[C@@H]1C[C@@H]2[C@H]1C[C@H](C#N)[C@H]2C[C@@H](O)C(N)=O       2.8
CS[C@@H]1C[C@@H]2[C@@H](C[C@H](O)C(N)=O)[C@@H](C#N)C[C@@H]21   2.9
CS[C@@H]1C[C@@H]2[C@@H](C[C@H](O)C(N)=O)[C@H](C#N)C[C@H]21     21.3

C21H36S:

isomer                                                  enthalpy above the lowest of these (kcal/mol)
CC[C@@H]1CC[C@H](CC2CCCC2)[C@@H](/C=C\[C@@H]2CCSC2)CC1  0.0
CC[C@@H]1CC[C@@H](CC2CCCC2)[C@@H](/C=C/[C@H]2CCSC2)CC1  0.7
CC[C@@H]1CC[C@H](CC2CCCC2)[C@H](/C=C\[C@@H]2CCSC2)CC1   2.3
CC[C@@H]1CC[C@@H](CC2CCCC2)[C@H](/C=C/[C@@H]2CCSC2)CC1  2.4